**Reaction enthalpies from bond strengths, calculated (isolated molecules, 298.15 K, bond dissociation enthalpies in kcal/mol, from a machine-learned potential, ±0.4 kcal/mol)**

CSCC(C)N(C)C + bromine, BrBr -> CC(Br)N(C)C + CSCBr
Broken: C-C in CSCC(C)N(C)C 72.6, Br-Br in bromine, BrBr 46.0
Formed: C-Br in CC(Br)N(C)C 70.7, C-Br in CSCBr 62.6
ΔH = 118.6 - 133.3 = -14.7 kcal/mol

CSCC(C)O + hydrogen bromide, Br -> CSCBr + ethanol, CCO
Broken: C-C in CSCC(C)O 80.8, Br-H in hydrogen bromide, Br 87.2
Formed: C-Br in CSCBr 62.6, C-H in ethanol, CCO 94.7
ΔH = 168.0 - 157.3 = 10.7 kcal/mol

C#CCN=NC + hydrogen chloride, Cl -> chloroacetylene, C#CCl + CN=NC
Broken: C-C in C#CCN=NC 110.5, Cl-H in hydrogen chloride, Cl 103.0
Formed: C-Cl in chloroacetylene, C#CCl 109.6, C-H in CN=NC 89.0
ΔH = 213.5 - 198.6 = 14.9 kcal/mol

C=CCCN=NC + hydrogen, [H][H] -> ethylene, C=C + CCN=NC
Broken: C-C in C=CCCN=NC 100.7, H-H in hydrogen, [H][H] 104.1
Formed: C-H in ethylene, C=C 110.5, C-H in CCN=NC 102.3
ΔH = 204.8 - 212.8 = -8.0 kcal/mol

CN=NC + hydrogen bromide, Br -> CN=NCBr + hydrogen, [H][H]
Broken: C-H in CN=NC 89.0, Br-H in hydrogen bromide, Br 87.2
Formed: C-Br in CN=NCBr 56.5, H-H in hydrogen, [H][H] 104.1
ΔH = 176.2 - 160.6 = 15.6 kcal/mol

CN=NCBr + ammonia, N -> CN=NCN + hydrogen bromide, Br
Broken: C-Br in CN=NCBr 56.5, N-H in ammonia, N 107.2
Formed: C-N in CN=NCN 76.4, Br-H in hydrogen bromide, Br 87.2
ΔH = 163.7 - 163.6 = 0.1 kcal/mol